Computed enthalpies of homolysis (isolated molecules, 298.15 K, some bonds left out, ±0.02 eV):

FC(F)(F)c1cnno1:

| bond | radicals formed | enthalpy of homolysis (eV) |
| --- | --- | --- |
| C-H | FC(F)(F)c1[c]nno1 + [H] (hydrogen atom) | 5.347 |
| C-F | [F] (fluorine atom) + F[C](F)c1cnno1 | 5.096 |

COC(=O)OCC1CC1:

| bond | radicals formed | enthalpy of homolysis (eV) |
| --- | --- | --- |
| C-H | COC(=O)OCC1[CH]C1 + [H] (hydrogen atom) | 4.731 |
| C-H | COC(=O)OC[C]1CC1 + [H] (hydrogen atom) | 4.662 |
| C-O | CO[C]=O + [O]CC1CC1 | 4.437 |
| C-O | C[O] (methoxy radical) + O=[C]OCC1CC1 | 4.431 |
| C-H | [CH2]OC(=O)OCC1CC1 + [H] (hydrogen atom) | 4.324 |
| C-C | [CH2]OC(=O)OC + [CH]1CC1 | 4.310 |
| C-H | COC(=O)O[CH]C1CC1 + [H] (hydrogen atom) | 4.196 |
| C-O | COC([O])=O + [CH2]C1CC1 | 3.796 |
| C-O | [CH3] (methyl radical) + [O]C(=O)OCC1CC1 | 3.791 |

O=C1OCC1Cl:

| bond | radicals formed | enthalpy of homolysis (eV) |
| --- | --- | --- |
| C-H | O=C1O[CH]C1Cl + [H] (hydrogen atom) | 4.399 |
| C-H | O=C1OC[C]1Cl + [H] (hydrogen atom) | 4.101 |
| C-Cl | O=C1[CH]CO1 + [Cl] (chlorine atom) | 3.453 |

CCCC(CN)CC=O:

| bond | radicals formed | enthalpy of homolysis (eV) |
| --- | --- | --- |
| C-H | [CH2]CCC(CN)CC=O + [H] (hydrogen atom) | 4.352 |
| N-H | CCCC(C[NH])CC=O + [H] (hydrogen atom) | 4.324 |
| C-H | CC[CH]C(CN)CC=O + [H] (hydrogen atom) | 4.267 |
| C-H | C[CH]CC(CN)CC=O + [H] (hydrogen atom) | 4.218 |
| C-H | CCC[C](CN)CC=O + [H] (hydrogen atom) | 4.171 |
| C-H | CCCC([CH]C=O)CN + [H] (hydrogen atom) | 3.984 |
| C-H | CCCC([CH]N)CC=O + [H] (hydrogen atom) | 3.962 |
| C-H | CCCC(CN)C[C]=O + [H] (hydrogen atom) | 3.830 |
| C-C | [CH3] (methyl radical) + [CH2]CC(CN)CC=O | 3.810 |
| C-C | [CH2]CC + NC[CH]CC=O | 3.795 |
| C-N | [CH2]C(CC=O)CCC + [NH2] (amino radical) | 3.696 |
| C-C | [CH2]C(CN)CCC + [CH]=O (formyl radical) | 3.609 |
| C-C | CCC[CH]CN + [CH2]C=O | 3.518 |
| C-C | CCC[CH]CC=O + [CH2]N | 3.485 |